Conformers, calculated (isolated molecules, atoms numbered as in the SMILES, hydrogens last, ±0.1 kcal/mol):

O=C(N[C@H]1CCCC[C@H]2CCNC[C@H]21)c1cc[nH]n1

conformer: shape | ΔE (kcal/mol)
- 1: O1-C2-N3-C4 -2°; C2-N3-C4-C5 154°; O1-C2-C15-C16 -2°; C8 on C9 axial; C4 on C14 equatorial | 0.00
- 2: O1-C2-N3-C4 -12°; C2-N3-C4-C5 126°; O1-C2-C15-C16 -4°; C8 on C9 equatorial; C4 on C14 axial | 0.33
- 3: O1-C2-N3-C4 -2°; C2-N3-C4-C5 150°; O1-C2-C15-C16 -2°; C8 on C9 axial; C4 on C14 equatorial | 2.15
- 4: O1-C2-N3-C4 -1°; C2-N3-C4-C5 -42°; O1-C2-C15-C16 0°; C8 on C9 axial; C4 on C14 equatorial | 4.00

O=C(N[C@H]1CCCC[C@H]2CCNC[C@@H]21)c1cc[nH]n1

- 1: O1-C2-N3-C4 0°; C2-N3-C4-C5 145°; O1-C2-C15-C16 -1°; C8 on C9 equatorial; C4 on C14 equatorial | 0.00
- 2: O1-C2-N3-C4 5°; C2-N3-C4-C5 86°; O1-C2-C15-C16 3°; C8 on C9 equatorial; C4 on C14 equatorial | 1.00
- 3: O1-C2-N3-C4 4°; C2-N3-C4-C5 87°; O1-C2-C15-C16 3°; C8 on C9 equatorial; C4 on C14 equatorial | 1.89
- 4: O1-C2-N3-C4 1°; C2-N3-C4-C5 -80°; O1-C2-C15-C16 0°; C8 on C9 equatorial; C4 on C14 equatorial | 3.43

O=C(N[C@H]1CCCC[C@@H]2CCNC[C@H]21)c1cc[nH]n1

- 1: O1-C2-N3-C4 3°; C2-N3-C4-C5 84°; O1-C2-C15-C16 1°; C8 on C9 equatorial; C4 on C14 equatorial | 0.00
- 2: O1-C2-N3-C4 -1°; C2-N3-C4-C5 160°; O1-C2-C15-C16 1°; C8 on C9 equatorial; C4 on C14 equatorial | 0.61
- 3: O1-C2-N3-C4 3°; C2-N3-C4-C5 129°; O1-C2-C15-C16 -1°; C8 on C9 equatorial; C4 on C14 equatorial | 1.89
- 4: O1-C2-N3-C4 2°; C2-N3-C4-C5 129°; O1-C2-C15-C16 1°; C8 on C9 equatorial; C4 on C14 equatorial | 1.90
- 5: O1-C2-N3-C4 2°; C2-N3-C4-C5 123°; O1-C2-C15-C16 -5° | 3.16

O=C(N[C@H]1CCCC[C@@H]2CCNC[C@@H]21)c1cc[nH]n1

- 1: O1-C2-N3-C4 1°; C2-N3-C4-C5 80°; O1-C2-C15-C16 1°; C8 on C9 axial; C4 on C14 equatorial | 0.00
- 2: O1-C2-N3-C4 0°; C2-N3-C4-C5 133°; O1-C2-C15-C16 0°; C8 on C9 equatorial; C4 on C14 axial | 1.13
- 3: O1-C2-N3-C4 -1°; C2-N3-C4-C5 -60°; O1-C2-C15-C16 1°; C8 on C9 axial; C4 on C14 equatorial | 1.26
- 4: O1-C2-N3-C4 0°; C2-N3-C4-C5 126°; O1-C2-C15-C16 0°; C8 on C9 axial; C4 on C14 equatorial | 2.23
- 5: O1-C2-N3-C4 3°; C2-N3-C4-C5 76°; O1-C2-C15-C16 2°; C8 on C9 axial; C4 on C14 equatorial | 2.85

CC(=O)c1cc([N+](=O)[O-])on1

- 1: C1-C2-C4-C5 -180°; C5-C6-N7-O8 -180° | 0.00
- 2: C1-C2-C4-C5 1°; C5-C6-N7-O8 0° | 4.87

C=C[C@H](O/C=C/[N+](=O)[O-])c1ccc(C#N)cc1

- 1: C1-C2-C3-O4 -123°; C2-C3-O4-C5 166°; C3-O4-C5-C6 2°; C5-C6-N7-O8 179°; C2-C3-C10-C11 -93° | 0.00
- 2: C1-C2-C3-O4 -130°; C2-C3-O4-C5 76°; C3-O4-C5-C6 -1°; C5-C6-N7-O8 0°; C2-C3-C10-C11 -90° | 0.40
- 3: C1-C2-C3-O4 -119°; C2-C3-O4-C5 68°; C3-O4-C5-C6 -178°; C5-C6-N7-O8 1°; C2-C3-C10-C11 -82° | 0.79
- 4: C1-C2-C3-O4 0°; C2-C3-O4-C5 170°; C3-O4-C5-C6 173°; C5-C6-N7-O8 -2°; C2-C3-C10-C11 68° | 1.15